**Calculated effects of one substituent (gas phase, 298.15 K, machine-learned potential, ±0.019 eV)**

**Bond dissociation enthalpy**

substituent	molecule	product	bond dissociation enthalpy (eV)
bromo	CS(=O)CCCBr	[CH2]S(C)=O + [CH2]CBr	3.823
H	CCCS(C)=O	[CH2]C + [CH2]S(C)=O	3.869
cyclopropyl	CS(=O)CCCC1CC1	[CH2]S(C)=O + [CH2]CC1CC1	3.897
formyl	CS(=O)CCCC=O	[CH2]S(C)=O + [CH2]CC=O	3.919
4-chlorophenyl	CS(=O)CCCc1ccc(Cl)cc1	[CH2]S(C)=O + [CH2]Cc1ccc(Cl)cc1	3.959
4-nitrophenyl	CS(=O)CCCc1ccc([N+](=O)[O-])cc1	[CH2]S(C)=O + [CH2]Cc1ccc([N+](=O)[O-])cc1	3.968
carboxy	CS(=O)CCCC(=O)O	[CH2]S(C)=O + [CH2]CC(=O)O	3.973
dihydroxyboryl	CS(=O)CCCB(O)O	[CH2]S(C)=O + [CH2]CB(O)O	4.037

substituent	molecule	product	bond dissociation enthalpy (eV)
methylthio	CSCC(=O)CCN	CS[CH]C(=O)CCN + [H]	3.671
phenyl	NCCC(=O)Cc1ccccc1	NCCC(=O)[CH]c1ccccc1 + [H]	3.736
cyclopropyl	NCCC(=O)CC1CC1	NCCC(=O)[CH]C1CC1 + [H]	3.811
methyl	CCC(=O)CCN	C[CH]C(=O)CCN + [H]	3.964
sulfooxy	NCCC(=O)COS(=O)(=O)O	NCCC(=O)[CH]OS(=O)(=O)O + [H]	3.964
bromo	NCCC(=O)CBr	NCCC(=O)[CH]Br + [H]	4.034
acetoxy	CC(=O)OCC(=O)CCN	CC(=O)O[CH]C(=O)CCN + [H]	4.046
trifluoromethyl	NCCC(=O)CC(F)(F)F	NCCC(=O)[CH]C(F)(F)F + [H]	4.255

**Deprotonation enthalpy**

substituent	molecule	product	deprotonation enthalpy (eV)
nitro	NCNC(=O)NC[N+](=O)[O-]	NCNC(=O)[N-]C[N+](=O)[O-]	14.825
acetamido	CC(=O)NCNC(=O)NCN	CC(=O)NC[N-]C(=O)NCN	15.155
acetoxy	CC(=O)OCNC(=O)NCN	CC(=O)OC[N-]C(=O)NCN	15.229
aminomethyl	NCCNC(=O)NCN	NCC[N-]C(=O)NCN	15.375
vinyl	C=CCNC(=O)NCN	C=CC[N-]C(=O)NCN	15.386
ethyl	CCCNC(=O)NCN	CCC[N-]C(=O)NCN	15.493
methyl	CCNC(=O)NCN	CC[N-]C(=O)NCN	15.501
H	CNC(=O)NCN	C[N-]C(=O)NCN	15.537